**Acidities of O=C1CC(Cl)CN1S (calculated, gas phase, 298.15 K, from a machine-learned potential, ±0.5 kcal/mol)**

ion formed,atom,deprotonation enthalpy (kcal/mol)
O=C1CC(Cl)CN1[S-],S,334.8